Bond dissociation enthalpies (computed, gas phase, 298.15 K, from a machine-learned potential, ±0.02 eV)

**Cc1ccc(C(F)(F)F)cc1**

| bond | radicals formed | bond dissociation enthalpy (eV) |
| --- | --- | --- |
| C-C | [CH3] (methyl radical) + FC(F)(F)c1cc[c]cc1 | 4.507 |
| C-C | Cc1cc[c]cc1 + F[C](F)F | 4.822 |
| C-F | Cc1ccc([C](F)F)cc1 + [F] (fluorine atom) | 5.189 |
| C-H | [CH2]c1ccc(C(F)(F)F)cc1 + [H] (hydrogen atom) | 3.895 |
| C-H | Cc1[c]cc(C(F)(F)F)cc1 + [H] (hydrogen atom) | 4.906 |
| C-H | Cc1c[c]c(C(F)(F)F)cc1 + [H] (hydrogen atom) | 4.939 |

**Cc1ccc(CC(=O)O)cc1**

| bond | radicals formed | bond dissociation enthalpy (eV) |
| --- | --- | --- |
| C-C | [CH3] (methyl radical) + O=C(O)Cc1cc[c]cc1 | 4.487 |
| C-C | Cc1cc[c]cc1 + [CH2]C(=O)O | 4.261 |
| C-C | [CH2]c1ccc(C)cc1 + O=[C]O | 3.445 |
| C-O | Cc1ccc(C[C]=O)cc1 + [OH] (hydroxyl radical) | 4.718 |
| C-H | [CH2]c1ccc(CC(=O)O)cc1 + [H] (hydrogen atom) | 3.879 |
| C-H | Cc1[c]cc(CC(=O)O)cc1 + [H] (hydrogen atom) | 4.883 |
| C-H | Cc1c[c]c(CC(=O)O)cc1 + [H] (hydrogen atom) | 4.887 |
| C-H | Cc1ccc([CH]C(=O)O)cc1 + [H] (hydrogen atom) | 3.613 |
| O-H | Cc1ccc(CC([O])=O)cc1 + [H] (hydrogen atom) | 4.725 |

**Cc1ccc(CO)cc1**

| bond | radicals formed | bond dissociation enthalpy (eV) |
| --- | --- | --- |
| C-C | [CH3] (methyl radical) + OCc1cc[c]cc1 | 4.482 |
| C-C | Cc1cc[c]cc1 + [CH2]O | 4.308 |
| C-O | [CH2]c1ccc(C)cc1 + [OH] (hydroxyl radical) | 3.521 |
| C-H | [CH2]c1ccc(CO)cc1 + [H] (hydrogen atom) | 3.876 |
| C-H | Cc1[c]cc(CO)cc1 + [H] (hydrogen atom) | 4.873 |
| C-H | Cc1c[c]c(CO)cc1 + [H] (hydrogen atom) | 4.885 |
| C-H | Cc1ccc([CH]O)cc1 + [H] (hydrogen atom) | 3.617 |
| O-H | Cc1ccc(C[O])cc1 + [H] (hydrogen atom) | 4.560 |

**Cc1ccc(F)cc1**

| bond | radicals formed | bond dissociation enthalpy (eV) |
| --- | --- | --- |
| C-C | [CH3] (methyl radical) + Fc1cc[c]cc1 | 4.502 |
| C-F | Cc1cc[c]cc1 + [F] (fluorine atom) | 5.490 |
| C-H | [CH2]c1ccc(F)cc1 + [H] (hydrogen atom) | 3.887 |
| C-H | Cc1[c]cc(F)cc1 + [H] (hydrogen atom) | 4.888 |
| C-H | Cc1c[c]c(F)cc1 + [H] (hydrogen atom) | 4.986 |

**Clc1ccc(Br)cc1**

| bond | radicals formed | bond dissociation enthalpy (eV) |
| --- | --- | --- |
| C-Cl | [Cl] (chlorine atom) + Brc1cc[c]cc1 | 4.201 |
| C-Br | Clc1cc[c]cc1 + [Br] (bromine atom) | 3.560 |
| C-H | Clc1[c]cc(Br)cc1 + [H] (hydrogen atom) | 4.970 |
| C-H | Clc1c[c]c(Br)cc1 + [H] (hydrogen atom) | 4.954 |

**FC(F)(F)Oc1ccc(-c2ccncc2)cc1**

| bond | radicals formed | bond dissociation enthalpy (eV) |
| --- | --- | --- |
| C-F | [F] (fluorine atom) + F[C](F)Oc1ccc(-c2ccncc2)cc1 | 5.498 |
| C-O | F[C](F)F + [O]c1ccc(-c2ccncc2)cc1 | 3.476 |
| C-O | [O]C(F)(F)F + [c]1ccc(-c2ccncc2)cc1 | 4.778 |
| C-C | FC(F)(F)Oc1cc[c]cc1 + [c]1ccncc1 | 5.096 |
| C-H | FC(F)(F)Oc1[c]cc(-c2ccncc2)cc1 + [H] (hydrogen atom) | 4.944 |
| C-H | FC(F)(F)Oc1c[c]c(-c2ccncc2)cc1 + [H] (hydrogen atom) | 4.891 |
| C-H | FC(F)(F)Oc1ccc(-c2[c]cncc2)cc1 + [H] (hydrogen atom) | 4.901 |
| C-H | FC(F)(F)Oc1ccc(-c2c[c]ncc2)cc1 + [H] (hydrogen atom) | 4.662 |